Conformers (calculated, gas phase, atoms numbered as in the SMILES, hydrogens last, machine-learned potential, ±0.1 kcal/mol):

**CC(=O)CCSC(=O)CNC(C)=O**

conformer: shape | relative energy (kcal/mol)
- 1: C1-C2-C4-C5 157°; C2-C4-C5-S6 -63°; C4-C5-S6-C7 -73°; C5-S6-C7-O8 -13°; S6-C7-C9-N10 -30° | 0.00
- 2: C1-C2-C4-C5 -173°; C2-C4-C5-S6 -175°; C4-C5-S6-C7 -76°; C5-S6-C7-O8 0°; S6-C7-C9-N10 178° | 1.52
- 3: C1-C2-C4-C5 -176°; C2-C4-C5-S6 -176°; C4-C5-S6-C7 -76°; C5-S6-C7-O8 -2°; S6-C7-C9-N10 163° | 2.44
- 4: C1-C2-C4-C5 86°; C2-C4-C5-S6 65°; C4-C5-S6-C7 -87°; C5-S6-C7-O8 -8°; S6-C7-C9-N10 170° | 2.70
- 5: C1-C2-C4-C5 -180°; C2-C4-C5-S6 -180°; C4-C5-S6-C7 180°; C5-S6-C7-O8 0°; S6-C7-C9-N10 180° | 3.09

**CC(=O)CCSC(=O)COc1ccccc1**

- 1: C1-C2-C4-C5 157°; C2-C4-C5-S6 -67°; C4-C5-S6-C7 -80°; C5-S6-C7-O8 -6°; S6-C7-C9-O10 -35° | 0.00
- 2: C1-C2-C4-C5 158°; C2-C4-C5-S6 -67°; C4-C5-S6-C7 -79°; C5-S6-C7-O8 -5°; S6-C7-C9-O10 -32° | 0.01
- 3: C1-C2-C4-C5 -171°; C2-C4-C5-S6 -175°; C4-C5-S6-C7 -77°; C5-S6-C7-O8 -1°; S6-C7-C9-O10 -25° | 1.05
- 4: C1-C2-C4-C5 -118°; C2-C4-C5-S6 179°; C4-C5-S6-C7 -78°; C5-S6-C7-O8 -2°; S6-C7-C9-O10 -22° | 2.21
- 5: C1-C2-C4-C5 -170°; C2-C4-C5-S6 -176°; C4-C5-S6-C7 -77°; C5-S6-C7-O8 3°; S6-C7-C9-O10 -159° | 4.08

**CC(=O)CCSC(=O)CP(C)C**

- 1: C1-C2-C4-C5 163°; C2-C4-C5-S6 -67°; C4-C5-S6-C7 -79°; C5-S6-C7-O8 -2°; S6-C7-C9-P10 -106° | 0.00
- 2: C1-C2-C4-C5 172°; C2-C4-C5-S6 177°; C4-C5-S6-C7 76°; C5-S6-C7-O8 -2°; S6-C7-C9-P10 -105° | 0.54
- 3: C1-C2-C4-C5 -171°; C2-C4-C5-S6 -176°; C4-C5-S6-C7 -74°; C5-S6-C7-O8 -4°; S6-C7-C9-P10 -101° | 1.38
- 4: C1-C2-C4-C5 165°; C2-C4-C5-S6 -67°; C4-C5-S6-C7 -76°; C5-S6-C7-O8 -3°; S6-C7-C9-P10 -93° | 1.49

**CC(=O)CCSC(=O)C[S@](C)=O**

- 1: C1-C2-C4-C5 -154°; C2-C4-C5-S6 65°; C4-C5-S6-C7 75°; C5-S6-C7-O8 11°; S6-C7-C9-S10 102° | 0.00
- 2: C1-C2-C4-C5 -170°; C2-C4-C5-S6 -175°; C4-C5-S6-C7 -76°; C5-S6-C7-O8 -1°; S6-C7-C9-S10 -110° | 2.21
- 3: C1-C2-C4-C5 -175°; C2-C4-C5-S6 -177°; C4-C5-S6-C7 -76°; C5-S6-C7-O8 -1°; S6-C7-C9-S10 -105° | 2.22
- 4: C1-C2-C4-C5 171°; C2-C4-C5-S6 177°; C4-C5-S6-C7 73°; C5-S6-C7-O8 6°; S6-C7-C9-S10 64° | 3.44
- 5: C1-C2-C4-C5 -179°; C2-C4-C5-S6 -179°; C4-C5-S6-C7 -177°; C5-S6-C7-O8 -1°; S6-C7-C9-S10 -102° | 3.87

**CC(=O)CSC(=O)CC(=O)O**

- 1: C1-C2-C4-S5 160°; C2-C4-S5-C6 -65°; C4-S5-C6-O7 -3°; S5-C6-C8-C9 143°; C6-C8-C9-O10 -150°; hydrogen bond O11-H···O7 1.81 Å | 0.00
- 2: C1-C2-C4-S5 164°; C2-C4-S5-C6 -67°; C4-S5-C6-O7 -4°; S5-C6-C8-C9 145°; C6-C8-C9-O10 -151°; hydrogen bond O11-H···O7 1.80 Å | 0.01
- 3: C1-C2-C4-S5 -152°; C2-C4-S5-C6 64°; C4-S5-C6-O7 3°; S5-C6-C8-C9 -151°; C6-C8-C9-O10 -115° | 0.67
- 4: C1-C2-C4-S5 -151°; C2-C4-S5-C6 65°; C4-S5-C6-O7 2°; S5-C6-C8-C9 -138°; C6-C8-C9-O10 -122° | 0.70
- 5: C1-C2-C4-S5 -71°; C2-C4-S5-C6 99°; C4-S5-C6-O7 -4°; S5-C6-C8-C9 -96°; C6-C8-C9-O10 3° | 0.92

**CC(=O)CSC(=O)CC(C)=O**

- 1: C1-C2-C4-S5 155°; C2-C4-S5-C6 -62°; C4-S5-C6-O7 -3°; S5-C6-C8-C9 -83°; C6-C8-C9-C10 -37° | 0.00
- 2: C1-C2-C4-S5 -68°; C2-C4-S5-C6 96°; C4-S5-C6-O7 5°; S5-C6-C8-C9 95°; C6-C8-C9-C10 172° | 0.91
- 3: C1-C2-C4-S5 -69°; C2-C4-S5-C6 98°; C4-S5-C6-O7 -1°; S5-C6-C8-C9 -110°; C6-C8-C9-C10 -77° | 1.41